## Bonds broken and formed, calculated (isolated molecules, 298.15 K, bond dissociation enthalpies in kJ/mol, ±3 kJ/mol)

CC(=O)CCC(Cl)c1ccncc1 + CCl -> Cc1ccncc1 + CC(=O)CCC(Cl)Cl
Broken: C-C in CC(=O)CCC(Cl)c1ccncc1 420, C-Cl in CCl 350
Formed: C-C in Cc1ccncc1 432, C-Cl in CC(=O)CCC(Cl)Cl 336
ΔH = 770 - 768 = 2 kJ/mol

CC(=O)NC(Cl)Cc1ccncc1 + O -> CC(=O)O + NC(Cl)Cc1ccncc1
Broken: C-N in CC(=O)NC(Cl)Cc1ccncc1 405, O-H in O 496
Formed: C-O in CC(=O)O 457, N-H in NC(Cl)Cc1ccncc1 438
ΔH = 901 - 895 = 6 kJ/mol

CC(=O)NCC(Cl)c1ccc(F)cc1 + C -> CCC(Cl)c1ccc(F)cc1 + CC(N)=O
Broken: C-N in CC(=O)NCC(Cl)c1ccc(F)cc1 408, C-H in C 438
Formed: C-C in CCC(Cl)c1ccc(F)cc1 378, N-H in CC(N)=O 467
ΔH = 846 - 845 = 1 kJ/mol